Bonds broken and formed (computed, isolated molecules, 298.15 K, bond dissociation enthalpies in kJ/mol, ±3 kJ/mol):

NC(=O)c1cc(CO)ccc1C(F)(F)F + C → CO + Cc1ccc(C(F)(F)F)c(C(N)=O)c1
Broken: O-C in NC(=O)c1cc(CO)ccc1C(F)(F)F 341.0, C-H in C 438.0
Formed: O-C in CO 384.1, C-H in Cc1ccc(C(F)(F)F)c(C(N)=O)c1 377.2
ΔH = 779.0 - 761.3 = 17.7 kJ/mol